## Conformers (calculated, isolated molecules, atoms numbered as in the SMILES, hydrogens last, machine-learned potential, ±0.1 kcal/mol)

### C=C[C@H](N/C=C\NC(C)=O)B(O)O

| conformer | shape | energy above the lowest (kcal/mol) |
| --- | --- | --- |
| 1 | C1-C2-C3-N4 -131°; C2-C3-N4-C5 177°; C3-N4-C5-C6 151°; C5-C6-N7-C8 -46°; C6-N7-C8-C9 -178°; hydrogen bond N4-H···O10 2.10 Å; hydrogen bond O12-H···O10 1.84 Å | 0.00 |
| 2 | C1-C2-C3-N4 12°; C2-C3-N4-C5 66°; C3-N4-C5-C6 -180°; C5-C6-N7-C8 172°; C6-N7-C8-C9 171° | 6.16 |
| 3 | C1-C2-C3-N4 -114°; C2-C3-N4-C5 83°; C3-N4-C5-C6 74°; C5-C6-N7-C8 -176°; C6-N7-C8-C9 -176° | 9.12 |
| 4 | C1-C2-C3-N4 -113°; C2-C3-N4-C5 78°; C3-N4-C5-C6 76°; C5-C6-N7-C8 -177°; C6-N7-C8-C9 -176° | 9.17 |

### C=C[C@H](N/C=C/NC(C)=O)C(=O)O

| conformer | shape | energy above the lowest (kcal/mol) |
| --- | --- | --- |
| 1 | C1-C2-C3-N4 -126°; C2-C3-N4-C5 51°; C3-N4-C5-C6 -137°; C5-C6-N7-C8 -176°; C6-N7-C8-C9 -179° | 0.00 |
| 2 | C1-C2-C3-N4 -131°; C2-C3-N4-C5 83°; C3-N4-C5-C6 -14°; C5-C6-N7-C8 177°; C6-N7-C8-C9 0° | 0.26 |
| 3 | C1-C2-C3-N4 2°; C2-C3-N4-C5 87°; C3-N4-C5-C6 -21°; C5-C6-N7-C8 -6°; C6-N7-C8-C9 -177° | 0.54 |
| 4 | C1-C2-C3-N4 -118°; C2-C3-N4-C5 76°; C3-N4-C5-C6 145°; C5-C6-N7-C8 10°; C6-N7-C8-C9 178° | 0.55 |
| 5 | C1-C2-C3-N4 -16°; C2-C3-N4-C5 -76°; C3-N4-C5-C6 16°; C5-C6-N7-C8 -179°; C6-N7-C8-C9 -178° | 1.47 |

### C=C[C@H](N/C=C\NC(C)=O)C(=O)O

| conformer | shape | energy above the lowest (kcal/mol) |
| --- | --- | --- |
| 1 | C1-C2-C3-N4 -20°; C2-C3-N4-C5 -56°; C3-N4-C5-C6 167°; C5-C6-N7-C8 -41°; C6-N7-C8-C9 -177°; hydrogen bond N4-H···O10 1.87 Å | 0.00 |
| 2 | C1-C2-C3-N4 6°; C2-C3-N4-C5 118°; C3-N4-C5-C6 -55°; C5-C6-N7-C8 175°; C6-N7-C8-C9 177°; hydrogen bond N4-H···O12 2.17 Å | 0.20 |
| 3 | C1-C2-C3-N4 3°; C2-C3-N4-C5 83°; C3-N4-C5-C6 180°; C5-C6-N7-C8 -173°; C6-N7-C8-C9 -174° | 0.86 |
| 4 | C1-C2-C3-N4 16°; C2-C3-N4-C5 164°; C3-N4-C5-C6 112°; C5-C6-N7-C8 180°; C6-N7-C8-C9 171°; hydrogen bond N7-H···O12 2.19 Å | 1.12 |
| 5 | C1-C2-C3-N4 -122°; C2-C3-N4-C5 76°; C3-N4-C5-C6 172°; C5-C6-N7-C8 -172°; C6-N7-C8-C9 -172° | 1.64 |

### C=C[C@H](N/C=C\NC(C)=O)C(C)C

| conformer | shape | energy above the lowest (kcal/mol) |
| --- | --- | --- |
| 1 | C1-C2-C3-N4 -4°; C2-C3-N4-C5 138°; C3-N4-C5-C6 169°; C5-C6-N7-C8 -42°; C6-N7-C8-C9 -179°; hydrogen bond N4-H···O10 1.93 Å | 0.00 |
| 2 | C1-C2-C3-N4 -118°; C2-C3-N4-C5 -68°; C3-N4-C5-C6 -168°; C5-C6-N7-C8 41°; C6-N7-C8-C9 -179°; hydrogen bond N4-H···O10 1.90 Å | 1.73 |
| 3 | C1-C2-C3-N4 -1°; C2-C3-N4-C5 75°; C3-N4-C5-C6 -165°; C5-C6-N7-C8 165°; C6-N7-C8-C9 174° | 1.86 |
| 4 | C1-C2-C3-N4 -117°; C2-C3-N4-C5 -66°; C3-N4-C5-C6 171°; C5-C6-N7-C8 -171°; C6-N7-C8-C9 -172° | 3.11 |
| 5 | C1-C2-C3-N4 -128°; C2-C3-N4-C5 171°; C3-N4-C5-C6 -82°; C5-C6-N7-C8 178°; C6-N7-C8-C9 178° | 3.36 |

### C=C[C@H](N/C=C/NC(C)=O)C1CCC1

| conformer | shape | energy above the lowest (kcal/mol) |
| --- | --- | --- |
| 1 | C1-C2-C3-N4 -127°; C2-C3-N4-C5 68°; C3-N4-C5-C6 134°; C5-C6-N7-C8 178°; C6-N7-C8-C9 177° | 0.00 |
| 2 | C1-C2-C3-N4 -118°; C2-C3-N4-C5 70°; C3-N4-C5-C6 13°; C5-C6-N7-C8 175°; C6-N7-C8-C9 -179° | 1.23 |
| 3 | C1-C2-C3-N4 6°; C2-C3-N4-C5 72°; C3-N4-C5-C6 7°; C5-C6-N7-C8 176°; C6-N7-C8-C9 -179° | 1.51 |
| 4 | C1-C2-C3-N4 12°; C2-C3-N4-C5 67°; C3-N4-C5-C6 8°; C5-C6-N7-C8 175°; C6-N7-C8-C9 179° | 1.53 |
| 5 | C1-C2-C3-N4 -122°; C2-C3-N4-C5 -71°; C3-N4-C5-C6 129°; C5-C6-N7-C8 176°; C6-N7-C8-C9 178° | 1.53 |

### C=C[C@H](N/C=C\NC(C)=O)C1CCC1

| conformer | shape | energy above the lowest (kcal/mol) |
| --- | --- | --- |
| 1 | C1-C2-C3-N4 127°; C2-C3-N4-C5 -63°; C3-N4-C5-C6 -163°; C5-C6-N7-C8 41°; C6-N7-C8-C9 180°; hydrogen bond N4-H···O10 1.90 Å | 0.00 |
| 2 | C1-C2-C3-N4 -120°; C2-C3-N4-C5 167°; C3-N4-C5-C6 141°; C5-C6-N7-C8 180°; C6-N7-C8-C9 -179° | 1.43 |
| 3 | C1-C2-C3-N4 -125°; C2-C3-N4-C5 168°; C3-N4-C5-C6 122°; C5-C6-N7-C8 -179°; C6-N7-C8-C9 -179° | 1.59 |
| 4 | C1-C2-C3-N4 -127°; C2-C3-N4-C5 165°; C3-N4-C5-C6 116°; C5-C6-N7-C8 -177°; C6-N7-C8-C9 177° | 1.60 |
| 5 | C1-C2-C3-N4 -127°; C2-C3-N4-C5 66°; C3-N4-C5-C6 175°; C5-C6-N7-C8 -172°; C6-N7-C8-C9 -172° | 2.74 |